Computed effects of one substituent (gas phase, 298.15 K, ±2 kJ/mol)

Addition of bromine to the C=C bond with BrBr

| substituent | molecule | product | reaction enthalpy (kJ/mol) |
| --- | --- | --- | --- |
| carbamoyl | C=CC(=O)OCC(N)=O | NC(=O)COC(=O)C(Br)CBr | -105.2 |
| 4-nitrophenyl | C=CC(=O)OCc1ccc([N+](=O)[O-])cc1 | O=C(OCc1ccc([N+](=O)[O-])cc1)C(Br)CBr | -104.4 |
| cyano | C=CC(=O)OCC#N | N#CCOC(=O)C(Br)CBr | -100.0 |
| chloro | C=CC(=O)OCCl | O=C(OCCl)C(Br)CBr | -99.1 |
| 2-hydroxyethyl | C=CC(=O)OCCCO | O=C(OCCCO)C(Br)CBr | -93.2 |

Deprotonation enthalpy

| substituent | molecule | product | deprotonation enthalpy (kJ/mol) |
| --- | --- | --- | --- |
| nitro | CC(=O)c1ccc2c([N+](=O)[O-])c[nH]c2c1 | CC(=O)c1ccc2c([N+](=O)[O-])c[n-]c2c1 | 1344.2 |
| carboxy | CC(=O)c1ccc2c(C(=O)O)c[nH]c2c1 | CC(=O)c1ccc2c(C(=O)O)c[n-]c2c1 | 1377.9 |
| carbamoyl | CC(=O)c1ccc2c(C(N)=O)c[nH]c2c1 | CC(=O)c1ccc2c(C(N)=O)c[n-]c2c1 | 1382.3 |
| phenyl | CC(=O)c1ccc2c(-c3ccccc3)c[nH]c2c1 | CC(=O)c1ccc2c(-c3ccccc3)c[n-]c2c1 | 1402.2 |
| methoxy | COc1c[nH]c2cc(C(C)=O)ccc12 | COc1c[n-]c2cc(C(C)=O)ccc12 | 1428.3 |

Proton affinity

| substituent | molecule | product | proton affinity (kJ/mol) |
| --- | --- | --- | --- |
| cyano | N#Cc1cnc(N)cn1 | N#Cc1c[nH+]c(N)cn1 | 851.3 |
| ethynyl | C#Cc1cnc(N)cn1 | C#Cc1c[nH+]c(N)cn1 | 895.3 |
| H | Nc1cnccn1 | Nc1cncc[nH+]1 | 902.8 |
| methylthio | CSc1cnc(N)cn1 | CSc1c[nH+]c(N)cn1 | 910.0 |
| acetamido | CC(=O)Nc1cnc(N)cn1 | CC(=O)Nc1c[nH+]c(N)cn1 | 923.9 |